Conformers, calculated (gas phase, atoms numbered as in the SMILES, hydrogens last, ±0.4 kJ/mol):

C#C[C@H]1CCC[C@H]1C(=O)O:

| conformer | shape | ΔE (kJ/mol) |
| --- | --- | --- |
| 1 | C6-C7-C8-O9 2°; C7-C8-O10-H20 -178° | 0.00 |
| 2 | C6-C7-C8-O9 37°; C7-C8-O10-H20 -178° | 1.85 |
| 3 | C6-C7-C8-O9 -125°; C7-C8-O10-H20 179° | 5.97 |
| 4 | C6-C7-C8-O9 -103°; C7-C8-O10-H20 8° | 14.34 |
| 5 | C6-C7-C8-O9 163°; C7-C8-O10-H20 5° | 24.51 |

C#C[C@H]1CCC[C@@H]1C(=O)O:

| conformer | shape | ΔE (kJ/mol) |
| --- | --- | --- |
| 1 | C6-C7-C8-O9 -101°; C7-C8-O10-H20 -177° | 0.00 |
| 2 | C6-C7-C8-O9 -103°; C7-C8-O10-H20 -177° | 0.00 |
| 3 | C6-C7-C8-O9 -18°; C7-C8-O10-H20 176° | 1.97 |
| 4 | C6-C7-C8-O9 2°; C7-C8-O10-H20 4° | 9.53 |
| 5 | C6-C7-C8-O9 -105°; C7-C8-O10-H20 3° | 19.18 |

C#C[C@H]1CCC[C@H]1C(C)=O:

| conformer | shape | ΔE (kJ/mol) |
| --- | --- | --- |
| 1 | C6-C7-C8-C9 -150° | 0.00 |
| 2 | C6-C7-C8-C9 173° | 0.69 |
| 3 | C6-C7-C8-C9 -24° | 7.75 |
| 4 | C6-C7-C8-C9 64° | 8.42 |